Computed proton affinities (isolated molecules, 298.15 K, machine-learned potential, ±1.9 kJ/mol)

**C=NCC(N)=O**

{"ion_formed": "C=[NH+]CC(N)=O", "atom": "N", "proton_affinity_kj_per_mol": 910}
{"ion_formed": "C=NCC(N)=[OH+]", "atom": "O", "proton_affinity_kj_per_mol": 892}

**CC(=O)N(C)CC1CO1**

{"ion_formed": "CC(=[OH+])N(C)CC1CO1", "atom": "O", "proton_affinity_kj_per_mol": 934}